Geometry (computed, isolated molecules, Å, at the energy minimum):

**C=CO[C@@H](/C=C/[C@@H]1CO1)CC#N, C9H11NO2**

23
C=CO[C@@H](/C=C/[C@@H]1CO1)CC#N C9H11NO2
O -2.048 2.384 -1.190
C 0.155 -2.503 -0.740
C 1.217 -0.073 0.281
C 2.172 0.801 1.095
C 0.429 -2.294 0.546
C 3.412 0.097 1.418
H 1.674 1.100 2.016
C 0.044 0.741 -0.179
H -2.393 0.555 -2.212
H -3.015 1.754 0.579
H 2.414 1.703 0.533
C -2.865 1.269 -1.549
O 0.857 -1.144 1.134
H -3.902 1.506 -1.747
H 1.754 -0.473 -0.585
C -1.196 0.588 0.279
H 0.216 -1.736 -1.495
H 0.248 1.511 -0.914
H -1.415 -0.172 1.019
H 0.333 -3.071 1.290
N 4.395 -0.463 1.652
C -2.331 1.411 -0.190
H -0.153 -3.492 -1.040

Rotational constants (GHz): 1.616, 0.487, 0.403

**C=CO[C@@H](/C=C/[C@H]1CO1)CC#N, C9H11NO2**

23
C=CO[C@@H](/C=C/[C@H]1CO1)CC#N C9H11NO2
H 0.963 0.220 1.228
H 1.473 1.924 -2.224
C 1.533 1.131 -1.480
H -1.273 -2.580 1.706
C -0.336 -2.120 1.410
O -0.774 0.887 -1.629
C -2.039 1.273 -1.305
H 1.640 0.180 -2.000
H -3.522 2.002 -0.058
H 1.732 -2.701 0.944
O 0.550 -1.863 2.494
H 0.826 -3.912 2.000
C 2.706 1.353 -0.638
H 0.092 2.084 -0.201
C 0.283 0.045 0.402
C -0.431 -1.076 0.367
H -2.684 1.173 -2.165
H -1.870 1.796 0.751
C 0.887 -2.913 1.588
C 0.239 1.102 -0.662
H -1.131 -1.256 -0.441
C -2.485 1.719 -0.132
N 3.620 1.533 0.045

Rotational constants (GHz): 0.937, 0.717, 0.454